Computed proton affinities (gas phase, 298.15 K, from a machine-learned potential, ±0.018 eV):

C#CCSCN

ion formed: atom | proton affinity (eV)
C#CCSC[NH3+]: N | 9.496

C#CCSCOC

C#CCSC[OH+]C: O | 8.633
C#CC[SH+]COC: S | 8.532

C#CCSCS

C#CC[SH+]CS: S | 8.423
C#CCSC[SH2+]: S | 8.286